Conformers (calculated, gas phase, atoms numbered as in the SMILES, hydrogens last, ±0.4 kJ/mol)

OCC/C=C/C=C\C=C/S

conformer: shape | energy above the lowest (kJ/mol)
- 1: H11-O1-C2-C3 -176°; O1-C2-C3-C4 64°; C2-C3-C4-C5 121°; C4-C5-C6-C7 180°; C6-C7-C8-C9 -180° | 0.00
- 2: H11-O1-C2-C3 73°; O1-C2-C3-C4 -61°; C2-C3-C4-C5 -111°; C4-C5-C6-C7 179°; C6-C7-C8-C9 180° | 0.87
- 3: H11-O1-C2-C3 51°; O1-C2-C3-C4 -69°; C2-C3-C4-C5 96°; C4-C5-C6-C7 172°; C6-C7-C8-C9 -56° | 1.48
- 4: H11-O1-C2-C3 50°; O1-C2-C3-C4 -64°; C2-C3-C4-C5 105°; C4-C5-C6-C7 -177°; C6-C7-C8-C9 56° | 3.06
- 5: H11-O1-C2-C3 67°; O1-C2-C3-C4 62°; C2-C3-C4-C5 126°; C4-C5-C6-C7 -179°; C6-C7-C8-C9 -173° | 3.68

C=Cc1c([N+](=O)[O-])cnn1B(O)O

- 1: C1-C2-C3-C4 29°; C3-C4-N5-O6 -180°; N9-N10-B11-O12 180°; N10-B11-O12-H18 -180°; N10-B11-O13-H19 0°; hydrogen bond O13-H···N9 2.12 Å | 0.00
- 2: C1-C2-C3-C4 -127°; C3-C4-N5-O6 -2°; N9-N10-B11-O12 8°; N10-B11-O12-H18 -2°; N10-B11-O13-H19 -2°; hydrogen bond O12-H···N9 2.14 Å | 4.66
- 3: C1-C2-C3-C4 -58°; C3-C4-N5-O6 -173°; N9-N10-B11-O12 169°; N10-B11-O12-H18 -6°; N10-B11-O13-H19 2°; hydrogen bond O13-H···N9 2.20 Å | 12.49
- 4: C1-C2-C3-C4 136°; C3-C4-N5-O6 2°; N9-N10-B11-O12 142°; N10-B11-O12-H18 176°; N10-B11-O13-H19 172° | 38.71

COC/C(O)=C/C(=O)Cc1ccc([N+](=O)[O-])cc1

- 1: C1-O2-C3-C4 -179°; O2-C3-C4-O5 180°; C3-C4-O5-H24 -180°; C4-C6-C7-O8 0°; C6-C7-C9-C10 74°; hydrogen bond O5-H···O8 1.66 Å | 0.00
- 2: C1-O2-C3-C4 -179°; O2-C3-C4-O5 -179°; C3-C4-O5-H24 -180°; C4-C6-C7-O8 0°; C6-C7-C9-C10 89°; hydrogen bond O5-H···O8 1.65 Å | 0.06
- 3: C1-O2-C3-C4 -180°; O2-C3-C4-O5 -176°; C3-C4-O5-H24 -180°; C4-C6-C7-O8 1°; C6-C7-C9-C10 88°; hydrogen bond O5-H···O8 1.65 Å | 0.09
- 4: C1-O2-C3-C4 -179°; O2-C3-C4-O5 -179°; C3-C4-O5-H24 -180°; C4-C6-C7-O8 0°; C6-C7-C9-C10 54°; hydrogen bond O5-H···O8 1.67 Å | 0.89
- 5: C1-O2-C3-C4 -180°; O2-C3-C4-O5 -180°; C3-C4-O5-H24 180°; C4-C6-C7-O8 0°; C6-C7-C9-C10 -179°; hydrogen bond O5-H···O8 1.67 Å | 2.62